## Reaction energies, computed (isolated molecules, 298.15 K, ±0.4 to 1 kcal/mol)

reaction	reaction enthalpy (kcal/mol)	Gibbs energy of reaction (kcal/mol)
N#CC=C=O + C -> C#N + CC=C=O	8.5	7.8
CC(CN(C)C)OC(=O)Cc1ccc(Cl)cc1 + ClCl -> CN(C)CC(CCl)OC(=O)Cc1ccc(Cl)cc1 + Cl	-25.8	-25.6
c1ccc(Oc2ccon2)cc1 + O[N+](=O)[O-] -> O=[N+]([O-])c1conc1Oc1ccccc1 + O	-21.4	-20.0
CC(=O)CC1NC(=O)C1C=O + CO -> COC(O)C1C(=O)NC1CC(C)=O	-15.0	-1.5